**Torsional energies (computed, isolated molecules, the rest relaxed at each angle, atoms numbered as in the SMILES, hydrogens last, from a machine-learned potential, ±0.4 kJ/mol)**

**C[C@@H]1C[C@@H]1c1ccc(Cl)cc1**

C3-C4-C5-C6 angle (degrees): relative energy (kJ/mol)
0: 1.1
60: 3.4
120: 15.3
180: 1.1
240: 4.2
300: 15.6

**C[S@@](=O)C1CCCCC1**

C1-S2-C4-C5 angle (degrees): relative energy (kJ/mol)
0: 21.9
60: 3.2
120: 18.9
180: 1.4
240: 11.3
300: 0.8

**Cc1ccc(CP)cc1**

C4-C5-C6-P7 angle (degrees): relative energy (kJ/mol)
0: 8.5
60: 2.9
120: 2.7
180: 8.5
240: 2.7
300: 2.9

**CO[SiH2][SiH3]**

C1-O2-Si3-Si4 angle (degrees): relative energy (kJ/mol)
0: 6.9
60: 1.8
120: 6.2
180: 0.0
240: 6.2
300: 1.8

**CC(C)(C)[C@@H]1C=CC1**

C1-C2-C5-C6 angle (degrees): relative energy (kJ/mol)
0: 22.9
60: 1.8
120: 23.3
180: 1.5
240: 23.1
300: 1.8

**C[C@@H](N)C#N**

C1-C2-N3-H10 angle (degrees): relative energy (kJ/mol)
0: 13.3
60: 0.0
120: 12.2
180: 6.6
240: 15.2
300: 7.9